Isomers, calculated (isolated molecules, 298.15 K)

**C11H11F3 (±0.2 kcal/mol)**

| isomer | ΔH relative to the lowest isomer listed (kcal/mol) |
| --- | --- |
| FC(F)(F)[C@H]1CC[C@H]1c1ccccc1 | 2.6 |
| FC(F)(F)[C@H]1CC[C@@H]1c1ccccc1 | 0.0 |

**C8H7F3O (±0.2 kcal/mol)**

| isomer | ΔH relative to the lowest isomer listed (kcal/mol) |
| --- | --- |
| C#C[C@H]1C[C@H]1/C=C/OC(F)(F)F | 1.7 |
| C#C[C@H]1C[C@@H]1/C=C/OC(F)(F)F | 1.3 |
| C#C[C@H]1C[C@@H]1/C=C\OC(F)(F)F | 0.2 |
| C#C[C@H]1C[C@H]1/C=C\OC(F)(F)F | 0.0 |

**C11H11ClO3S (±0.3 kcal/mol)**

| isomer | ΔH relative to the lowest isomer listed (kcal/mol) |
| --- | --- |
| C[S@](=O)/C(O)=C\C(=O)Cc1ccc(Cl)cc1 | 0.3 |
| C[S@](=O)/C(O)=C/C(=O)Cc1ccc(Cl)cc1 | 0.0 |

**C9H16 (±0.19 kcal/mol)**

| isomer | ΔH relative to the lowest isomer listed (kcal/mol) |
| --- | --- |
| CC/C=C\CC1CCC1 | 1.0 |
| CC/C=C/CC1CCC1 | 0.0 |

**C12H23N3O3 (±0.3 kcal/mol)**

| isomer | ΔH relative to the lowest isomer listed (kcal/mol) |
| --- | --- |
| CCO[C@]1(NC(C)=O)CCC[C@@H](/C=N\O)NCC1 | 2.6 |
| CCO[C@]1(NC(C)=O)CCC[C@@H](/C=N/O)NCC1 | 2.2 |
| CCO[C@]1(NC(C)=O)CCC[C@H](/C=N\O)NCC1 | 0.7 |
| CCO[C@]1(NC(C)=O)CCC[C@H](/C=N/O)NCC1 | 0.0 |

**C14H20O2 (±0.3 kcal/mol)**

| isomer | ΔH relative to the lowest isomer listed (kcal/mol) |
| --- | --- |
| COC[C@@H]1CC[C@H](Oc2ccccc2)CC1 | 1.3 |
| COC[C@@H]1CC[C@@H](Oc2ccccc2)CC1 | 0.0 |

**C7H10N2O3S (±0.6 kcal/mol)**

| isomer | ΔH relative to the lowest isomer listed (kcal/mol) |
| --- | --- |
| COc1nccc(C)c1S(N)(=O)=O | 2.8 |
| NCNS(=O)(=O)c1cccc(O)c1 | 1.9 |
| CS(=O)(=O)c1cc(N)cc(CO)n1 | 0.0 |

**C9H11NO2 (±0.2 kcal/mol)**

| isomer | ΔH relative to the lowest isomer listed (kcal/mol) |
| --- | --- |
| C=C(CO/C=C/C#N)CC(C)=O | 0.3 |
| C=C(CO/C=C\C#N)CC(C)=O | 0.0 |